Computed enthalpies of isomers (isolated molecules, 298.15 K):

C6H9FO2 (±0.8 kJ/mol)

isomer	relative enthalpy (kJ/mol)
C=C(O)CO/C=C/CF	0
C=C(O)CO/C=C\CF	6

C16H20N6OS (±1.4 kJ/mol)

isomer	relative enthalpy (kJ/mol)
CS[C@]1(Cc2nc(C#N)c([C@H](C)c3cccnn3)[nH]2)CCNCO1	0
CS[C@]1(Cc2nc(C#N)c([C@@H](C)c3cccnn3)[nH]2)CCNCO1	11

C7H17FSi (±1.7 kJ/mol)

isomer	relative enthalpy (kJ/mol)
CC[C@H](F)C[Si](C)(C)C	0
C[Si](C)(C)CCCCF	23

C9H8F3NO2 (±1 kJ/mol)

isomer	relative enthalpy (kJ/mol)
O/N=C(\COc1ccccc1)C(F)(F)F	0
O/N=C(/COc1ccccc1)C(F)(F)F	8

C7H7N3O3 (±1 kJ/mol)

isomer	relative enthalpy (kJ/mol)
Nc1ccc(/C=N/O)c([N+](=O)[O-])c1	0
Nc1ccc(/C=N\O)c([N+](=O)[O-])c1	10

C10H20O2S (±2 kJ/mol)

isomer	relative enthalpy (kJ/mol)
CC(C)[C@H]1CCCC[C@@H]1S(C)(=O)=O	0
CC(C)(C)[C@H]1CCC[C@@H]1S(C)(=O)=O	0
C[C@H](CS(C)(=O)=O)C1CCCCC1	2
CC(C)(CCCO)[C@]1(O)CCSC1	17
COC1(OC)SCCC[C@H]1C(C)C	69

C7H11F3O2Si (±2 kJ/mol)

isomer	relative enthalpy (kJ/mol)
C[Si](C)(C)C(=O)CC(=O)C(F)(F)F	0
C=C[C@H]([SiH3])OC/C=C/OC(F)(F)F	241

C12H13FO2 (±1 kJ/mol)

isomer	relative enthalpy (kJ/mol)
C=CO[C@H](/C=C\Oc1ccccc1)CF	0
C=CO[C@H](/C=C/Oc1ccccc1)CF	6